Isomers, calculated (gas phase, 298.15 K, machine-learned potential, ±0.01 eV):

**C7H13NOS**

isomer: relative enthalpy (eV)
C1C[C@H]2CSC[C@@H]2NCO1: 0.000
C1C[C@H]2CSC[C@H]2NCO1: 0.100

**C18H20**

c1ccc(C[C@H]2CC[C@@H]2Cc2ccccc2)cc1: 0.000
c1ccc(C[C@@H]2CC[C@@H]2Cc2ccccc2)cc1: 0.123

**C11H11FO**

O=C[C@H](F)/C=C/Cc1ccccc1: 0.000
O=C[C@H](F)/C=C\Cc1ccccc1: 0.064